**Reaction enthalpies from bond strengths, calculated (gas phase, 298.15 K, bond dissociation enthalpies in kcal/mol, ±0.5 kcal/mol)**

C#Cc1c[nH]c(C(N)=O)n1 + Cl → NCl + C#Cc1c[nH]c(C=O)n1; broken N-C in C#Cc1c[nH]c(C(N)=O)n1 106.3, Cl-H in Cl 103.0; formed N-Cl in NCl 61.3, C-H in C#Cc1c[nH]c(C=O)n1 94.5; ΔH 209.3 - 155.8 = 53.5 kcal/mol

C1CNC2SCNC2C1 + ClCl → Cl + ClC1CNC2SCNC2C1; broken H-C in C1CNC2SCNC2C1 99.4, Cl-Cl in ClCl 57.8; formed H-Cl in Cl 103.0, C-Cl in ClC1CNC2SCNC2C1 85.7; ΔH 157.2 - 188.7 = -31.5 kcal/mol

Oc1cccc(CCCl)c1 + BrBr → Oc1cccc(Br)c1 + ClCCBr; broken C-C in Oc1cccc(CCCl)c1 102.7, Br-Br in BrBr 46.0; formed C-Br in Oc1cccc(Br)c1 82.0, C-Br in ClCCBr 70.1; ΔH 148.7 - 152.1 = -3.4 kcal/mol

CC(=O)OCNS(=O)(=O)CCl + BrBr → CC(=O)OBr + O=S(=O)(CCl)NCBr; broken O-C in CC(=O)OCNS(=O)(=O)CCl 87.6, Br-Br in BrBr 46.0; formed O-Br in CC(=O)OBr 42.5, C-Br in O=S(=O)(CCl)NCBr 66.8; ΔH 133.6 - 109.3 = 24.3 kcal/mol